Calculated bond dissociation enthalpies (gas phase, 298.15 K, from a machine-learned potential, ±0.5 kcal/mol):

OCc1nc(-c2ccccc2)c[nH]1:

| bond | radicals formed | bond dissociation enthalpy (kcal/mol) |
| --- | --- | --- |
| C-C | OCc1n[c]c[nH]1 + phenyl radical, [c]1ccccc1 | 124.9 |
| C-H | OCc1nc(-c2ccccc2)[c][nH]1 + hydrogen atom, [H] | 119.8 |
| C-H | OCc1nc(-c2cc[c]cc2)c[nH]1 + hydrogen atom, [H] | 112.9 |
| C-H | OCc1nc(-c2c[c]ccc2)c[nH]1 + hydrogen atom, [H] | 112.4 |
| C-H | OCc1nc(-c2[c]cccc2)c[nH]1 + hydrogen atom, [H] | 112.0 |
| C-C | [CH2]O + [c]1nc(-c2ccccc2)c[nH]1 | 106.2 |
| O-H | [O]Cc1nc(-c2ccccc2)c[nH]1 + hydrogen atom, [H] | 104.8 |
| N-H | OCC1=NC(c2ccccc2)=C[N]1 + hydrogen atom, [H] | 88.0 |
| C-H | O[CH]c1nc(-c2ccccc2)c[nH]1 + hydrogen atom, [H] | 82.1 |
| C-O | hydroxyl radical, [OH] + [CH2]c1nc(-c2ccccc2)c[nH]1 | 81.6 |

OCc1nc(C(F)(F)F)c[nH]1:

| bond | radicals formed | bond dissociation enthalpy (kcal/mol) |
| --- | --- | --- |
| C-F | OCc1nc([C](F)F)c[nH]1 + fluorine atom, [F] | 121.9 |
| C-H | OCc1nc(C(F)(F)F)[c][nH]1 + hydrogen atom, [H] | 121.9 |
| C-C | OCc1n[c]c[nH]1 + F[C](F)F | 116.1 |
| C-C | [CH2]O + FC(F)(F)c1c[nH][c]n1 | 107.6 |
| O-H | [O]Cc1nc(C(F)(F)F)c[nH]1 + hydrogen atom, [H] | 105.4 |
| N-H | OCC1=NC(C(F)(F)F)=C[N]1 + hydrogen atom, [H] | 98.8 |
| C-H | O[CH]c1nc(C(F)(F)F)c[nH]1 + hydrogen atom, [H] | 85.1 |
| C-O | hydroxyl radical, [OH] + [CH2]c1nc(C(F)(F)F)c[nH]1 | 83.1 |

OCc1nc(C2CC2)c[nH]1:

| bond | radicals formed | bond dissociation enthalpy (kcal/mol) |
| --- | --- | --- |
| C-H | OCc1nc(C2CC2)[c][nH]1 + hydrogen atom, [H] | 120.4 |
| C-C | OCc1n[c]c[nH]1 + [CH]1CC1 | 119.4 |
| C-H | OCc1nc(C2[CH]C2)c[nH]1 + hydrogen atom, [H] | 110.0 |
| C-C | [CH2]O + [c]1nc(C2CC2)c[nH]1 | 105.9 |
| O-H | [O]Cc1nc(C2CC2)c[nH]1 + hydrogen atom, [H] | 104.8 |
| C-H | OCc1nc([C]2CC2)c[nH]1 + hydrogen atom, [H] | 100.7 |
| N-H | OCC1=NC(C2CC2)=C[N]1 + hydrogen atom, [H] | 88.5 |
| C-H | O[CH]c1nc(C2CC2)c[nH]1 + hydrogen atom, [H] | 83.4 |
| C-O | hydroxyl radical, [OH] + [CH2]c1nc(C2CC2)c[nH]1 | 81.2 |

OCc1nc(Cc2ccccc2)c[nH]1:

| bond | radicals formed | bond dissociation enthalpy (kcal/mol) |
| --- | --- | --- |
| C-H | OCc1nc(Cc2ccccc2)[c][nH]1 + hydrogen atom, [H] | 120.8 |
| C-H | OCc1nc(Cc2cc[c]cc2)c[nH]1 + hydrogen atom, [H] | 112.8 |
| C-H | OCc1nc(Cc2[c]cccc2)c[nH]1 + hydrogen atom, [H] | 112.7 |
| C-H | OCc1nc(Cc2c[c]ccc2)c[nH]1 + hydrogen atom, [H] | 112.5 |
| C-C | [CH2]O + [c]1nc(Cc2ccccc2)c[nH]1 | 105.8 |
| O-H | [O]Cc1nc(Cc2ccccc2)c[nH]1 + hydrogen atom, [H] | 104.8 |
| C-C | OCc1n[c]c[nH]1 + benzyl radical, [CH2]c1ccccc1 | 97.5 |
| C-C | [CH2]c1c[nH]c(CO)n1 + phenyl radical, [c]1ccccc1 | 92.1 |
| N-H | OCC1=NC(Cc2ccccc2)=C[N]1 + hydrogen atom, [H] | 91.5 |
| C-H | O[CH]c1nc(Cc2ccccc2)c[nH]1 + hydrogen atom, [H] | 82.8 |
| C-H | OCc1nc([CH]c2ccccc2)c[nH]1 + hydrogen atom, [H] | 82.4 |
| C-O | hydroxyl radical, [OH] + [CH2]c1nc(Cc2ccccc2)c[nH]1 | 81.6 |

OCc1nc(F)c[nH]1:

| bond | radicals formed | bond dissociation enthalpy (kcal/mol) |
| --- | --- | --- |
| C-F | OCc1n[c]c[nH]1 + fluorine atom, [F] | 129.7 |
| C-H | OCc1nc(F)[c][nH]1 + hydrogen atom, [H] | 122.5 |
| C-C | [CH2]O + Fc1c[nH][c]n1 | 107.3 |
| O-H | [O]Cc1nc(F)c[nH]1 + hydrogen atom, [H] | 105.0 |
| N-H | OCC1=NC(F)=C[N]1 + hydrogen atom, [H] | 90.1 |
| C-H | O[CH]c1nc(F)c[nH]1 + hydrogen atom, [H] | 84.0 |
| C-O | hydroxyl radical, [OH] + [CH2]c1nc(F)c[nH]1 | 81.0 |

OCc1nc(S)c[nH]1:

| bond | radicals formed | bond dissociation enthalpy (kcal/mol) |
| --- | --- | --- |
| C-H | OCc1nc(S)[c][nH]1 + hydrogen atom, [H] | 120.6 |
| C-C | [CH2]O + Sc1c[nH][c]n1 | 106.2 |
| O-H | [O]Cc1nc(S)c[nH]1 + hydrogen atom, [H] | 104.9 |
| C-S | OCc1n[c]c[nH]1 + sulfanyl radical, [SH] | 92.5 |
| N-H | OCC1=NC(S)=C[N]1 + hydrogen atom, [H] | 86.5 |
| C-H | O[CH]c1nc(S)c[nH]1 + hydrogen atom, [H] | 84.5 |
| C-O | hydroxyl radical, [OH] + [CH2]c1nc(S)c[nH]1 | 81.3 |
| S-H | OCc1nc([S])c[nH]1 + hydrogen atom, [H] | 77.3 |

OCc1ncc[nH]1:

| bond | radicals formed | bond dissociation enthalpy (kcal/mol) |
| --- | --- | --- |
| C-H | OCc1nc[c][nH]1 + hydrogen atom, [H] | 120.2 |
| C-H | OCc1n[c]c[nH]1 + hydrogen atom, [H] | 117.6 |
| C-C | [CH2]O + [c]1ncc[nH]1 | 106.1 |
| O-H | [O]Cc1ncc[nH]1 + hydrogen atom, [H] | 104.8 |
| N-H | OCC1=NC=C[N]1 + hydrogen atom, [H] | 93.7 |
| C-H | O[CH]c1ncc[nH]1 + hydrogen atom, [H] | 82.2 |
| C-O | hydroxyl radical, [OH] + [CH2]c1ncc[nH]1 | 82.0 |

Oc1c[nH]c(C(F)(F)F)n1:

| bond | radicals formed | bond dissociation enthalpy (kcal/mol) |
| --- | --- | --- |
| C-F | Oc1c[nH]c([C](F)F)n1 + fluorine atom, [F] | 126.7 |
| C-H | Oc1[c][nH]c(C(F)(F)F)n1 + hydrogen atom, [H] | 122.8 |
| C-O | hydroxyl radical, [OH] + FC(F)(F)c1n[c]c[nH]1 | 117.9 |
| C-C | Oc1c[nH][c]n1 + F[C](F)F | 113.1 |
| N-H | OC1=C[N]C(C(F)(F)F)=N1 + hydrogen atom, [H] | 88.8 |
| O-H | [O]c1c[nH]c(C(F)(F)F)n1 + hydrogen atom, [H] | 85.7 |